A relaxed molecule: calculated positions (Å); atoms in the order of the SMILES, hydrogens last

## CP(C)c1ccc(S(C)(=O)=O)s1

atom x y z
C1 1.499 -3.105 -0.532
P2 1.918 -1.533 -1.387
C3 0.684 -1.603 -2.746
C4 1.115 -0.335 -0.280
C5 1.722 0.787 0.237
C6 0.875 1.549 1.078
C7 -0.367 0.983 1.188
S8 -1.705 1.624 2.113
C9 -2.631 2.538 0.919
O10 -2.512 0.521 2.540
O11 -1.164 2.555 3.055
S12 -0.508 -0.467 0.286
H13 2.040 -3.161 0.412
H14 1.821 -3.936 -1.159
H15 0.431 -3.202 -0.337
H16 0.985 -2.381 -3.447
H17 0.675 -0.652 -3.277
H18 -0.322 -1.821 -2.386
H19 2.748 1.040 0.017
H20 1.150 2.455 1.596
H21 -2.974 1.860 0.142
H22 -3.476 2.961 1.457
H23 -2.003 3.324 0.512